Fish of single atoms of Cl, Cl14, computed

Start (Å):
Cl (4.14, 0.92, -0.04); Cl (2.25, 1.89, 0.14); Cl (0.39, 2.78, -0.04); Cl (-1.27, 1.83, 0.10); Cl (-3.00, 0.46, -0.04); Cl (-4.42, -0.85, -0.05); Cl (-5.71, -2.08, 0.03); Cl (-5.88, 0.01, 0.03); Cl (-5.96, 2.07, -0.04); Cl (-4.32, 0.91, -0.06); Cl (-1.28, -1.85, 0.05); Cl (0.34, -2.71, -0.03); Cl (2.28, -1.93, 0.03); Cl (3.97, -0.93, -0.06)

Relaxed: 7 Cl2 (chlorine)
Energy released: 1039 kcal/mol, ±2%

Relaxed positions (Å):
Cl (5.02, 2.27, -0.08); Cl (3.31, 3.30, -0.05); Cl (0.43, 4.88, -0.02); Cl (-0.46, 3.10, -0.03); Cl (-1.77, -0.13, -0.08); Cl (-4.20, -2.42, -0.15); Cl (-5.96, -3.34, -0.04); Cl (-6.93, -0.00, 0.04); Cl (-6.61, 1.96, -0.05); Cl (-3.39, 1.04, -0.09); Cl (-1.48, -4.08, 0.17); Cl (0.39, -4.76, 0.31); Cl (1.29, -1.60, 0.08); Cl (1.89, 0.30, 0.01)


Stick-man of single atoms of H and Li, H6Li14

Start (Å):
Li 1.60 0.01 -0.04
Li 0.82 1.35 0.00
Li -0.74 1.37 -0.04
Li -1.52 0.00 -0.04
H -0.86 -1.34 -0.00
Li 0.82 -1.39 -0.02
Li -0.16 -3.12 0.02
Li -0.01 -4.76 -0.08
Li 0.06 -6.53 -0.01
H -3.72 -0.60 -0.05
H -2.47 -1.47 0.07
H 1.26 -2.48 0.10
Li 2.53 -1.66 -0.01
Li 3.71 -0.93 0.08
Li -2.60 -10.58 0.05
Li -1.84 -9.34 0.14
Li -1.11 -8.09 -0.02
H 1.11 -8.28 -0.05
H 1.94 -9.33 0.04
Li 2.74 -10.56 -0.10

Relaxed: H4Li14 and H2 (hydrogen)
Energy released: 733 kcal/mol, ±2%

Heated to 2200 K, 1.5 ps at each temperature: H3Li9, HLi, H2 (hydrogen), Li2 and 2 Li